## Calculated electron affinities of radicals (isolated molecules, 298.15 K, ±3 kJ/mol)

| radical | anion | electron affinity (kJ/mol) |
| --- | --- | --- |
| [CH2]S(=O)(=O)c1cc2ccc(SC)cc2o1 | [CH2-]S(=O)(=O)c1cc2ccc(SC)cc2o1 | 259 |